Conformers of COC(=O)[C@@H]1CCC(=O)[C@H](C2CC2)C1 (computed, isolated molecules, atoms numbered as in the SMILES, hydrogens last, ±0.1 kcal/mol):

| conformer | shape | relative energy (kcal/mol) |
| --- | --- | --- |
| 1 | C1-O2-C3-O4 1°; O2-C3-C5-C6 -162°; C8-C10-C11-C12 88° | 0.00 |
| 2 | C1-O2-C3-O4 -1°; O2-C3-C5-C6 -74°; C8-C10-C11-C12 88° | 0.12 |
| 3 | C1-O2-C3-O4 -1°; O2-C3-C5-C6 50°; C8-C10-C11-C12 87° | 0.62 |
| 4 | C1-O2-C3-O4 0°; O2-C3-C5-C6 24°; C8-C10-C11-C12 88° | 0.81 |
| 5 | C1-O2-C3-O4 0°; O2-C3-C5-C6 133°; C8-C10-C11-C12 157° | 0.98 |